## Conformers, computed (isolated molecules, atoms numbered as in the SMILES, hydrogens last, ±0.1 kcal/mol)

### CN(/C=C/C1CC1)CC(=O)O

conformer,shape,ΔE (kcal/mol)
1,C1-N2-C3-C4 8°; C3-C4-C5-C6 33°; C1-N2-C8-C9 68°; N2-C8-C9-O10 0°; C8-C9-O11-H24 -180°,0.00
2,C1-N2-C3-C4 152°; C3-C4-C5-C6 104°; C1-N2-C8-C9 -75°; N2-C8-C9-O10 15°; C8-C9-O11-H24 -178°,0.08
3,C1-N2-C3-C4 9°; C3-C4-C5-C6 -100°; C1-N2-C8-C9 68°; N2-C8-C9-O10 1°; C8-C9-O11-H24 -179°,0.23
4,C1-N2-C3-C4 -153°; C3-C4-C5-C6 29°; C1-N2-C8-C9 75°; N2-C8-C9-O10 -15°; C8-C9-O11-H24 178°,0.30

### CO[C@@](O)(CN(C)C)B(O)O

conformer,shape,ΔE (kcal/mol)
1,C1-O2-C3-O4 66°; O2-C3-O4-H15 -104°; O2-C3-C5-N6 69°; C3-C5-N6-C7 151°; O2-C3-B9-O10 -80°; hydrogen bond O4-H···O11 2.21 Å; hydrogen bond O10-H···N6 1.82 Å,0.00
2,C1-O2-C3-O4 57°; O2-C3-O4-H15 -112°; O2-C3-C5-N6 155°; C3-C5-N6-C7 80°; O2-C3-B9-O10 135°; hydrogen bond O4-H···O10 2.24 Å,4.60
3,C1-O2-C3-O4 65°; O2-C3-O4-H15 60°; O2-C3-C5-N6 86°; C3-C5-N6-C7 -71°; O2-C3-B9-O10 152°; hydrogen bond O10-H···O4 2.24 Å,4.71
4,C1-O2-C3-O4 -63°; O2-C3-O4-H15 86°; O2-C3-C5-N6 153°; C3-C5-N6-C7 -156°; O2-C3-B9-O10 135°; hydrogen bond O10-H···O4 2.24 Å,8.13
5,C1-O2-C3-O4 -65°; O2-C3-O4-H15 -56°; O2-C3-C5-N6 -75°; C3-C5-N6-C7 -89°; O2-C3-B9-O10 157°; hydrogen bond O11-H···O2 2.19 Å,8.55

### CN(C)[C@@H]1CC[C@H]1OC(=O)c1nc(CCO)n[nH]1

conformer,shape,ΔE (kcal/mol)
1,C1-N2-C4-C5 -68°; C6-C7-O8-C9 -138°; C7-O8-C9-O10 -1°; O8-C9-C11-N12 1°; N12-C13-C14-C15 -167°; hydrogen bond O16-H···N17 2.16 Å,0.00
2,C1-N2-C4-C5 172°; C6-C7-O8-C9 -73°; C7-O8-C9-O10 0°; O8-C9-C11-N12 -178°; N12-C13-C14-C15 41°; hydrogen bond O16-H···N12 2.10 Å,0.20
3,C1-N2-C4-C5 61°; C6-C7-O8-C9 -78°; C7-O8-C9-O10 0°; O8-C9-C11-N12 0°; N12-C13-C14-C15 34°; hydrogen bond O16-H···N12 2.07 Å,0.25
4,C1-N2-C4-C5 172°; C6-C7-O8-C9 -74°; C7-O8-C9-O10 0°; O8-C9-C11-N12 2°; N12-C13-C14-C15 -63°,1.53
5,C1-N2-C4-C5 -66°; C6-C7-O8-C9 -75°; C7-O8-C9-O10 0°; O8-C9-C11-N12 0°; N12-C13-C14-C15 -56°,1.57

### COC(=O)[C@@H]1CCCC[C@@](C#Cc2cnsc2)(C(N)=O)CC1

conformer,shape,ΔE (kcal/mol)
1,C1-O2-C3-O4 1°; O2-C3-C5-C6 -165°; C9-C10-C18-N19 -144°; C10-C18-N19-H37 179°,0.00
2,C1-O2-C3-O4 0°; O2-C3-C5-C6 -125°; C9-C10-C18-N19 -91°; C10-C18-N19-H37 -179°,0.06
3,C1-O2-C3-O4 -1°; O2-C3-C5-C6 -81°; C9-C10-C18-N19 -144°; C10-C18-N19-H37 179°,0.20
4,C1-O2-C3-O4 1°; O2-C3-C5-C6 -144°; C9-C10-C18-N19 -93°; C10-C18-N19-H37 -15°,0.23
5,C1-O2-C3-O4 0°; O2-C3-C5-C6 69°; C9-C10-C18-N19 -94°; C10-C18-N19-H37 -16°,0.61

### COC(=O)[C@@H]1CCCC[C@](C#Cc2cnsc2)(C(N)=O)CC1

conformer,shape,ΔE (kcal/mol)
1,C1-O2-C3-O4 0°; O2-C3-C5-C6 36°; C9-C10-C18-N19 109°; C10-C18-N19-H37 -179°,0.00
2,C1-O2-C3-O4 2°; O2-C3-C5-C6 -158°; C9-C10-C18-N19 99°; C10-C18-N19-H37 10°,0.50
3,C1-O2-C3-O4 0°; O2-C3-C5-C6 167°; C9-C10-C18-N19 91°; C10-C18-N19-H37 178°,0.89
4,C1-O2-C3-O4 1°; O2-C3-C5-C6 -167°; C9-C10-C18-N19 91°; C10-C18-N19-H37 14°,2.62

### CS[C@@H]1C[N@@]1Br

conformer,shape,ΔE (kcal/mol)
1,C1-S2-C3-C4 145°,0.00
2,C1-S2-C3-C4 -78°,2.40